# Bond dissociation enthalpies of N#CC1CCNCC1, computed (isolated molecules, 298.15 K, ±0.5 kcal/mol)

| bond | radicals formed | bond dissociation enthalpy (kcal/mol) |
| --- | --- | --- |
| C-C | [C]#N + [CH]1CCNCC1 | 120.5 |
| C-H | N#C[C]1CCNCC1 + [H] (hydrogen atom) | 90.5 |
| C-H | N#CC1[CH]CNCC1 + [H] (hydrogen atom) | 101.7 |
| C-H | N#CC1C[CH]NCC1 + [H] (hydrogen atom) | 91.9 |
| N-H | N#CC1CC[N]CC1 + [H] (hydrogen atom) | 95.9 |